A relaxed molecule, calculated positions (Å). Atoms in the order of the SMILES, hydrogens last

# c1cc(-c2ccnc([C@H]3CO3)n2)ccn1

Positions:
C1 1.659 -1.777 3.004
C2 1.743 -1.270 1.713
C3 0.683 -0.516 1.215
C4 0.700 0.068 -0.144
C5 1.885 0.301 -0.844
C6 1.773 0.859 -2.104
N7 0.597 1.185 -2.646
C8 -0.475 0.933 -1.891
C9 -1.788 1.303 -2.481
C10 -2.997 0.555 -2.127
O11 -2.750 1.845 -1.580
N12 -0.482 0.385 -0.676
C13 -0.416 -0.315 2.046
C14 -0.398 -0.860 3.324
N15 0.614 -1.583 3.811
H16 2.468 -2.371 3.406
H17 2.615 -1.484 1.112
H18 2.851 0.077 -0.419
H19 2.651 1.066 -2.702
H20 -1.720 1.797 -3.440
H21 -2.903 -0.259 -1.422
H22 -3.809 0.506 -2.841
H23 -1.260 0.261 1.696
H24 -1.238 -0.710 3.989